Bond lengths and angles (calculated, gas phase, atoms numbered as in the SMILES, hydrogens last)

CCO[C@]12CC[C@@H](/C=N/O)C[C@@H]1CCCO2

bond: length (Å)
C1-C2: 1.510
C2-O3: 1.421
O3-C4: 1.414
C4-C5: 1.519
C5-C6: 1.526
C6-C7: 1.537
C7-C8: 1.496
C8=N9: 1.273
N9-O10: 1.407
C7-C11: 1.536
C11-C12: 1.524
C12-C13: 1.523
C13-C14: 1.525
C14-C15: 1.518
C15-O16: 1.427
C12-C4: 1.530
O16-C4: 1.410

angle: value (degrees)
C1-C2-O3: 107.3
C2-O3-C4: 115.8
O3-C4-C5: 112.3
O3-C4-C12: 105.8
O3-C4-O16: 110.8
C5-C4-C12: 110.1
C5-C4-O16: 106.9
C12-C4-O16: 111.0
C4-C5-C6: 110.4
C5-C6-C7: 112.6
C6-C7-C8: 111.0
C6-C7-C11: 110.5
C8-C7-C11: 111.2
C7-C8-N9: 119.3

NS(=O)(=O)[C@H]1CC[C@H]([N+](=O)[O-])[C@H]2OCOC[C@H]2C1

bond: length (Å)
N1-S2: 1.647
S2=O3: 1.429
S2=O4: 1.429
S2-C5: 1.787
C5-C6: 1.526
C6-C7: 1.529
C7-C8: 1.526
C8-N9: 1.509
N9=O10: 1.222
N9-O11: 1.220
C8-C12: 1.516
C12-O13: 1.423
O13-C14: 1.403
C14-O15: 1.396
O15-C16: 1.417
C16-C17: 1.527
C17-C18: 1.532
C18-C5: 1.528
C17-C12: 1.529

angle: value (degrees)
N1-S2-O3: 108.0
N1-S2-O4: 107.4
N1-S2-C5: 103.3
O3-S2-O4: 121.4
O3-S2-C5: 107.6
O4-S2-C5: 107.8
S2-C5-C6: 109.7
S2-C5-C18: 110.6
C6-C5-C18: 116.0
C5-C6-C7: 115.1
C6-C7-C8: 112.1
C7-C8-N9: 107.8
C7-C8-C12: 116.5
N9-C8-C12: 109.1

NS(=O)(=O)[C@H]1CC[C@H]([N+](=O)[O-])[C@H]2OCOC[C@@H]2C1

bond: length (Å)
N1-S2: 1.647
S2=O3: 1.429
S2=O4: 1.431
S2-C5: 1.785
C5-C6: 1.531
C6-C7: 1.530
C7-C8: 1.524
C8-N9: 1.508
N9=O10: 1.222
N9-O11: 1.218
C8-C12: 1.513
C12-O13: 1.420
O13-C14: 1.402
C14-O15: 1.396
O15-C16: 1.414
C16-C17: 1.527
C17-C18: 1.528
C18-C5: 1.529
C17-C12: 1.528

angle: value (degrees)
N1-S2-O3: 108.2
N1-S2-O4: 107.0
N1-S2-C5: 103.1
O3-S2-O4: 121.5
O3-S2-C5: 107.3
O4-S2-C5: 108.3
S2-C5-C6: 107.4
S2-C5-C18: 111.0
C6-C5-C18: 115.4
C5-C6-C7: 113.3
C6-C7-C8: 112.3
C7-C8-N9: 107.2
C7-C8-C12: 117.0
N9-C8-C12: 108.0

NS(=O)(=O)[C@H]1CC[C@H]([N+](=O)[O-])[C@@H]2OCOC[C@H]2C1

bond: length (Å)
N1-S2: 1.648
S2=O3: 1.429
S2=O4: 1.431
S2-C5: 1.785
C5-C6: 1.526
C6-C7: 1.526
C7-C8: 1.533
C8-N9: 1.510
N9=O10: 1.226
N9-O11: 1.216
C8-C12: 1.529
C12-O13: 1.421
O13-C14: 1.402
C14-O15: 1.392
O15-C16: 1.413
C16-C17: 1.529
C17-C18: 1.527
C18-C5: 1.526
C17-C12: 1.532

angle: value (degrees)
N1-S2-O3: 108.4
N1-S2-O4: 106.9
N1-S2-C5: 102.7
O3-S2-O4: 121.3
O3-S2-C5: 107.7
O4-S2-C5: 108.3
S2-C5-C6: 110.0
S2-C5-C18: 107.0
C6-C5-C18: 112.7
C5-C6-C7: 114.6
C6-C7-C8: 118.5
C7-C8-N9: 110.1
C7-C8-C12: 117.5
N9-C8-C12: 109.2

C=CO[C@H](/C=C/c1ccc(F)cc1)SC

bond: length (Å)
C1=C2: 1.332
C2-O3: 1.361
O3-C4: 1.408
C4-C5: 1.492
C5=C6: 1.336
C6-C7: 1.467
C7:C8: 1.397
C8:C9: 1.390
C9:C10: 1.381
C10-F11: 1.343
C10:C12: 1.385
C12:C13: 1.387
C4-S14: 1.825
S14-C15: 1.801
C13:C7: 1.400

angle: value (degrees)
C1-C2-O3: 128.5
C2-O3-C4: 117.9
O3-C4-C5: 109.1
O3-C4-S14: 113.0
C5-C4-S14: 110.3
C4-C5-C6: 124.6
C5-C6-C7: 125.5
C6-C7-C8: 118.9
C6-C7-C13: 122.9
C8-C7-C13: 118.2
C7-C8-C9: 121.5
C8-C9-C10: 118.3
C9-C10-F11: 119.0
C9-C10-C12: 122.2

OCc1cccc2ccccc12

bond: length (Å)
O1-C2: 1.423
C2-C3: 1.503
C3:C4: 1.374
C4:C5: 1.412
C5:C6: 1.368
C6:C7: 1.418
C7:C8: 1.416
C8:C9: 1.370
C9:C10: 1.411
C10:C11: 1.372
C11:C12: 1.418
C12:C3: 1.428
C12:C7: 1.420

angle: value (degrees)
O1-C2-C3: 113.3
C2-C3-C4: 119.7
C2-C3-C12: 120.8
C4-C3-C12: 119.5
C3-C4-C5: 121.4
C4-C5-C6: 119.9
C5-C6-C7: 120.6
C6-C7-C8: 121.1
C6-C7-C12: 119.5
C8-C7-C12: 119.3
C7-C8-C9: 120.7
C8-C9-C10: 120.0
C9-C10-C11: 120.6
C10-C11-C12: 120.7